Conformers, calculated (isolated molecules, atoms numbered as in the SMILES, hydrogens last, from a machine-learned potential, ±0.4 kJ/mol)

O=C[C@H]1CC[C@H](OC(F)(F)F)[C@H]1C(=O)Oc1ccccc1:

| conformer | shape | ΔE (kJ/mol) |
| --- | --- | --- |
| 1 | O1-C2-C3-C4 -100°; C5-C6-O7-C8 158°; C6-O7-C8-F9 180°; C6-C12-C13-O14 -11°; C12-C13-O15-C16 -176° | 0.00 |
| 2 | O1-C2-C3-C4 -102°; C5-C6-O7-C8 95°; C6-O7-C8-F9 -57°; C6-C12-C13-O14 -14°; C12-C13-O15-C16 -176° | 0.12 |
| 3 | O1-C2-C3-C4 -97°; C5-C6-O7-C8 162°; C6-O7-C8-F9 65°; C6-C12-C13-O14 167°; C12-C13-O15-C16 178° | 1.60 |
| 4 | O1-C2-C3-C4 -132°; C5-C6-O7-C8 150°; C6-O7-C8-F9 175°; C6-C12-C13-O14 56°; C12-C13-O15-C16 -178° | 4.62 |

O=C[C@H]1CC[C@H](OC(F)(F)F)[C@@H]1C(=O)Oc1ccccc1:

| conformer | shape | ΔE (kJ/mol) |
| --- | --- | --- |
| 1 | O1-C2-C3-C4 -112°; C5-C6-O7-C8 100°; C6-O7-C8-F9 62°; C6-C12-C13-O14 -122°; C12-C13-O15-C16 -175° | 0.00 |
| 2 | O1-C2-C3-C4 -1°; C5-C6-O7-C8 99°; C6-O7-C8-F9 -177°; C6-C12-C13-O14 -126°; C12-C13-O15-C16 -178° | 5.85 |
| 3 | O1-C2-C3-C4 -115°; C5-C6-O7-C8 99°; C6-O7-C8-F9 -178°; C6-C12-C13-O14 45°; C12-C13-O15-C16 -179° | 8.08 |
| 4 | O1-C2-C3-C4 -114°; C5-C6-O7-C8 150°; C6-O7-C8-F9 174°; C6-C12-C13-O14 -83°; C12-C13-O15-C16 -172° | 8.46 |
| 5 | O1-C2-C3-C4 115°; C5-C6-O7-C8 98°; C6-O7-C8-F9 -57°; C6-C12-C13-O14 -122°; C12-C13-O15-C16 -179° | 14.17 |

O=C[C@H]1CC[C@@H](OC(F)(F)F)[C@H]1C(=O)Oc1ccccc1:

| conformer | shape | ΔE (kJ/mol) |
| --- | --- | --- |
| 1 | O1-C2-C3-C4 -137°; C5-C6-O7-C8 -150°; C6-O7-C8-F9 -173°; C6-C12-C13-O14 73°; C12-C13-O15-C16 179° | 0.00 |
| 2 | O1-C2-C3-C4 -134°; C5-C6-O7-C8 -90°; C6-O7-C8-F9 -63°; C6-C12-C13-O14 69°; C12-C13-O15-C16 -177° | 2.30 |
| 3 | O1-C2-C3-C4 12°; C5-C6-O7-C8 -96°; C6-O7-C8-F9 56°; C6-C12-C13-O14 130°; C12-C13-O15-C16 175° | 4.03 |
| 4 | O1-C2-C3-C4 -131°; C5-C6-O7-C8 -100°; C6-O7-C8-F9 58°; C6-C12-C13-O14 -9°; C12-C13-O15-C16 -177° | 8.44 |
| 5 | O1-C2-C3-C4 32°; C5-C6-O7-C8 -98°; C6-O7-C8-F9 -61°; C6-C12-C13-O14 -16°; C12-C13-O15-C16 178° | 11.00 |